# Calculated conformers (gas phase, atoms numbered as in the SMILES, hydrogens last, from a machine-learned potential, ±0.1 kcal/mol)

## CN(C)/C=C\[C@@H](O)CC(=O)O

conformer: shape | ΔE (kcal/mol)
1: C1-N2-C4-C5 125°; C4-C5-C6-O7 5°; C5-C6-O7-H21 -13°; C5-C6-C8-C9 -61°; C6-C8-C9-O10 131°; hydrogen bond O11-H···O7 1.79 Å | 0.00
2: C1-N2-C4-C5 88°; C4-C5-C6-O7 29°; C5-C6-O7-H21 -30°; C5-C6-C8-C9 175°; C6-C8-C9-O10 -140°; hydrogen bond O11-H···O7 1.76 Å | 1.73
3: C1-N2-C4-C5 -156°; C4-C5-C6-O7 154°; C5-C6-O7-H21 -178°; C5-C6-C8-C9 -179°; C6-C8-C9-O10 10°; hydrogen bond O7-H···O10 2.11 Å | 2.15
4: C1-N2-C4-C5 -150°; C4-C5-C6-O7 28°; C5-C6-O7-H21 -26°; C5-C6-C8-C9 69°; C6-C8-C9-O10 2° | 2.18

## CCC(=O)OC(=O)CC1CC1

1: C1-C2-C3-O4 -2°; C2-C3-O5-C6 -168°; C3-O5-C6-O7 -130°; O5-C6-C8-C9 43°; C6-C8-C9-C10 -166° | 0.00
2: C1-C2-C3-O4 1°; C2-C3-O5-C6 179°; C3-O5-C6-O7 111°; O5-C6-C8-C9 163°; C6-C8-C9-C10 -84° | 0.11
3: C1-C2-C3-O4 2°; C2-C3-O5-C6 -170°; C3-O5-C6-O7 -140°; O5-C6-C8-C9 42°; C6-C8-C9-C10 72° | 0.44
4: C1-C2-C3-O4 5°; C2-C3-O5-C6 -178°; C3-O5-C6-O7 103°; O5-C6-C8-C9 -176°; C6-C8-C9-C10 157° | 0.45
5: C1-C2-C3-O4 1°; C2-C3-O5-C6 173°; C3-O5-C6-O7 146°; O5-C6-C8-C9 -152°; C6-C8-C9-C10 86° | 0.58

## FC(F)(F)OCOCOCc1cccs1

1: F1-C2-O5-C6 63°; C2-O5-C6-O7 87°; O5-C6-O7-C8 88°; C6-O7-C8-O9 -60°; O7-C8-O9-C10 -67° | 0.00
2: F1-C2-O5-C6 65°; C2-O5-C6-O7 90°; O5-C6-O7-C8 90°; C6-O7-C8-O9 -59°; O7-C8-O9-C10 -68° | 0.03
3: F1-C2-O5-C6 -59°; C2-O5-C6-O7 -132°; O5-C6-O7-C8 73°; C6-O7-C8-O9 63°; O7-C8-O9-C10 67° | 0.35
4: F1-C2-O5-C6 -61°; C2-O5-C6-O7 132°; O5-C6-O7-C8 -75°; C6-O7-C8-O9 -66°; O7-C8-O9-C10 -69° | 1.25
5: F1-C2-O5-C6 57°; C2-O5-C6-O7 170°; O5-C6-O7-C8 70°; C6-O7-C8-O9 151°; O7-C8-O9-C10 -62° | 1.60

## C[Si](C)(C)c1cncc(F)c1C=O

1: C1-Si2-C5-C6 116°; C9-C11-C12-O13 180° | 0.00
2: C1-Si2-C5-C6 117°; C9-C11-C12-O13 3° | 3.82